# Bond dissociation enthalpy by substituent, calculated (gas phase, 298.15 K, ±0.6 kcal/mol)

substituent: molecule, product, bond dissociation enthalpy (kcal/mol)
carboxy: O=C(O)COC(=O)C(O)Cc1ccccc1, [O]CC(=O)O + O=[C]C(O)Cc1ccccc1, 102.8
methoxycarbonyl: COC(=O)COC(=O)C(O)Cc1ccccc1, COC(=O)C[O] + O=[C]C(O)Cc1ccccc1, 103.4
cyclopropyl: O=C(OCC1CC1)C(O)Cc1ccccc1, O=[C]C(O)Cc1ccccc1 + [O]CC1CC1, 102.7
acetamido: CC(=O)NCOC(=O)C(O)Cc1ccccc1, CC(=O)NC[O] + O=[C]C(O)Cc1ccccc1, 103.1
formyl: O=CCOC(=O)C(O)Cc1ccccc1, [O]CC=O + O=[C]C(O)Cc1ccccc1, 101.7

bromo: C#Cc1cccc(S(=O)(=O)NCBr)c1, C#Cc1cc[c]c(S(=O)(=O)NCBr)c1 + [H], 114.6
hydroxymethyl: C#Cc1cccc(S(=O)(=O)NCCO)c1, C#Cc1cc[c]c(S(=O)(=O)NCCO)c1 + [H], 114.8
amino: C#Cc1cccc(S(=O)(=O)NCN)c1, C#Cc1cc[c]c(S(=O)(=O)NCN)c1 + [H], 114.6
nitro: C#Cc1cccc(S(=O)(=O)NC[N+](=O)[O-])c1, C#Cc1cc[c]c(S(=O)(=O)NC[N+](=O)[O-])c1 + [H], 114.9
hydroxy: C#Cc1cccc(S(=O)(=O)NCO)c1, C#Cc1cc[c]c(S(=O)(=O)NCO)c1 + [H], 115.0

2-thienyl: CC(=O)CC(Br)CCc1cccs1, CC(=O)C[CH]Br + [CH2]Cc1cccs1, 90.0
cyclopropyl: CC(=O)CC(Br)CCC1CC1, CC(=O)C[CH]Br + [CH2]CC1CC1, 90.5
carboxymethyl: CC(=O)CC(Br)CCCC(=O)O, CC(=O)C[CH]Br + [CH2]CCC(=O)O, 89.5
chloro: CC(=O)CC(Br)CCCl, CC(=O)C[CH]Br + [CH2]CCl, 89.1
H: CCC(Br)CC(C)=O, [CH2]C + CC(=O)C[CH]Br, 89.4